# Calculated conformers (gas phase, atoms numbered as in the SMILES, hydrogens last, ±0.4 kJ/mol)

## CC[C@@H]1CCCC[C@H]1O

{"conformer": "1", "shape": "C1-C2-C3-C4 -63°; C7-C8-O9-H25 -52°; C2 on C3 equatorial; O9 on C8 equatorial", "energy_above_the_lowest_kj_per_mol": 0.00}
{"conformer": "2", "shape": "C1-C2-C3-C4 66°; C7-C8-O9-H25 -53°; C2 on C3 equatorial; O9 on C8 equatorial", "energy_above_the_lowest_kj_per_mol": 1.62}
{"conformer": "3", "shape": "C1-C2-C3-C4 -152°; C7-C8-O9-H25 -53°; C2 on C3 equatorial; O9 on C8 equatorial", "energy_above_the_lowest_kj_per_mol": 4.72}
{"conformer": "4", "shape": "C1-C2-C3-C4 -62°; C7-C8-O9-H25 -57°; C2 on C3 axial; O9 on C8 axial", "energy_above_the_lowest_kj_per_mol": 7.08}
{"conformer": "5", "shape": "C1-C2-C3-C4 71°; C7-C8-O9-H25 -50°; C2 on C3 axial; O9 on C8 axial", "energy_above_the_lowest_kj_per_mol": 23.24}

## COC(=O)c1ncc(C(F)(F)F)nc1OC(F)(F)F

{"conformer": "1", "shape": "C1-O2-C3-O4 2°; O2-C3-C5-N6 49°; C7-C8-C9-F10 0°; N13-C14-O15-C16 3°; C14-O15-C16-F17 60°", "energy_above_the_lowest_kj_per_mol": 0.00}
{"conformer": "2", "shape": "C1-O2-C3-O4 -1°; O2-C3-C5-N6 121°; C7-C8-C9-F10 122°; N13-C14-O15-C16 -2°; C14-O15-C16-F17 62°", "energy_above_the_lowest_kj_per_mol": 0.93}

## NC(=O)[C@@H]1C[C@@H](N)OC[C@@H]2CCCN[C@]2(/C=N\O)N1

{"conformer": "1", "shape": "H20-N1-C2-O3 -162°; N1-C2-C4-C5 126°; C5-C6-N7-H26 179°; N14-C15-C16-N17 -54°; C16-N17-O18-H39 175°; C9 on C10 axial; C16 on C15 axial; N19 on C15 equatorial; hydrogen bond N1-H···O18 2.11 Å; hydrogen bond N14-H···O18 2.22 Å", "energy_above_the_lowest_kj_per_mol": 0.00}
{"conformer": "2", "shape": "H20-N1-C2-O3 -177°; N1-C2-C4-C5 -74°; C5-C6-N7-H26 -51°; N14-C15-C16-N17 -56°; C16-N17-O18-H39 -169°; C9 on C10 axial; C16 on C15 axial; N19 on C15 equatorial; hydrogen bond N14-H···O18 2.21 Å; hydrogen bond N19-H···O3 2.16 Å", "energy_above_the_lowest_kj_per_mol": 6.79}
{"conformer": "3", "shape": "H20-N1-C2-O3 -6°; N1-C2-C4-C5 120°; C5-C6-N7-H26 178°; N14-C15-C16-N17 -51°; C16-N17-O18-H39 176°; hydrogen bond N14-H···O18 2.13 Å", "energy_above_the_lowest_kj_per_mol": 14.57}
{"conformer": "4", "shape": "H20-N1-C2-O3 -7°; N1-C2-C4-C5 -10°; C5-C6-N7-H26 60°; N14-C15-C16-N17 -57°; C16-N17-O18-H39 -177°; hydrogen bond N14-H···O18 2.28 Å", "energy_above_the_lowest_kj_per_mol": 16.54}
{"conformer": "5", "shape": "H20-N1-C2-O3 168°; N1-C2-C4-C5 -70°; C5-C6-N7-H26 56°; N14-C15-C16-N17 151°; C16-N17-O18-H39 -178°; C9 on C10 axial; C16 on C15 axial; N19 on C15 equatorial; hydrogen bond N19-H···O3 2.13 Å", "energy_above_the_lowest_kj_per_mol": 17.83}